## Dissociation curves, computed (isolated molecules, molecules kept rigid in the shapes that they have in contact, zero with the same shapes far apart, ±0.4 kJ/mol)

### CS(=O)(=O)CO and benzene, c1ccccc1, H···C

distance (Å)  interaction energy (kJ/mol)
1.94          -14.5
2.14          -24.8
2.34          -27.2
2.54          -25.8
2.74          -23.0
3.04          -18.2
3.34          -13.9
3.84          -8.7
4.34          -5.5
5.34          -2.3
6.34          -1.0
8.34          -0.2

### CCC=N and ethanol, CCO, N···H

distance (Å)  interaction energy (kJ/mol)
1.54          -11.5
1.74          -28.9
1.94          -32.6
2.14          -30.6
2.34          -26.6
2.64          -20.3
2.94          -15.1
3.44          -9.3
3.94          -5.9
4.94          -2.7
5.94          -1.4
7.94          -0.6

### CCCSC and dimethyl sulfide, CSC, S···S

distance (Å)  interaction energy (kJ/mol)
3.70          -11.7
3.90          -17.0
4.10          -18.3
4.30          -17.5
4.50          -15.7
4.80          -12.6
5.10          -9.7
5.60          -6.1
6.10          -3.9
7.10          -1.7
8.10          -0.9
10.10         -0.3